# Bond lengths and angles (calculated, gas phase, atoms numbered as in the SMILES, hydrogens last)

## C[C@@H]1CO[C@H]2OCS[C@@H]2C[C@@H](/N=C\c2ccccc2)C1

bond: length (Å)
C1-C2: 1.526
C2-C3: 1.522
C3-O4: 1.428
O4-C5: 1.373
C5-O6: 1.425
O6-C7: 1.400
C7-S8: 1.850
S8-C9: 1.817
C9-C10: 1.520
C10-C11: 1.537
C11-N12: 1.458
N12=C13: 1.274
C13-C14: 1.487
C14:C15: 1.396
C15:C16: 1.390
C16:C17: 1.391
C17:C18: 1.391
C18:C19: 1.389
C11-C20: 1.541
C20-C2: 1.532
C9-C5: 1.530
C19:C14: 1.396

angle: value (degrees)
C1-C2-C3: 110.2
C1-C2-C20: 108.5
C3-C2-C20: 113.7
C2-C3-O4: 109.3
C3-O4-C5: 118.2
O4-C5-O6: 109.9
O4-C5-C9: 118.2
O6-C5-C9: 104.9
C5-O6-C7: 107.5
O6-C7-S8: 107.6
C7-S8-C9: 90.5
S8-C9-C10: 112.2
S8-C9-C5: 101.5
C10-C9-C5: 115.3

## C[C@@H]1CO[C@H]2OCS[C@@H]2C[C@H](/N=C/c2ccccc2)C1

bond: length (Å)
C1-C2: 1.525
C2-C3: 1.520
C3-O4: 1.420
O4-C5: 1.380
C5-O6: 1.414
O6-C7: 1.399
C7-S8: 1.842
S8-C9: 1.816
C9-C10: 1.521
C10-C11: 1.536
C11-N12: 1.459
N12=C13: 1.271
C13-C14: 1.470
C14:C15: 1.394
C15:C16: 1.391
C16:C17: 1.389
C17:C18: 1.395
C18:C19: 1.386
C11-C20: 1.546
C20-C2: 1.531
C9-C5: 1.524
C19:C14: 1.398

angle: value (degrees)
C1-C2-C3: 108.3
C1-C2-C20: 110.5
C3-C2-C20: 113.3
C2-C3-O4: 112.3
C3-O4-C5: 116.2
O4-C5-O6: 108.4
O4-C5-C9: 110.3
O6-C5-C9: 107.9
C5-O6-C7: 107.8
O6-C7-S8: 107.4
C7-S8-C9: 90.8
S8-C9-C10: 112.4
S8-C9-C5: 104.4
C10-C9-C5: 113.3

## C[C@@H]1COC[C@H](C(C)(C)O)C1

bond: length (Å)
C1-C2: 1.520
C2-C3: 1.520
C3-O4: 1.413
O4-C5: 1.417
C5-C6: 1.525
C6-C7: 1.539
C7-C8: 1.519
C7-C9: 1.523
C7-O10: 1.434
C6-C11: 1.528
C11-C2: 1.527

angle: value (degrees)
C1-C2-C3: 110.7
C1-C2-C11: 111.8
C3-C2-C11: 109.3
C2-C3-O4: 112.2
C3-O4-C5: 111.1
O4-C5-C6: 111.2
C5-C6-C7: 112.7
C5-C6-C11: 108.6
C7-C6-C11: 114.8
C6-C7-C8: 113.5
C6-C7-C9: 110.9
C6-C7-O10: 108.7
C8-C7-C9: 110.1
C8-C7-O10: 104.6

## C[C@@H]1COC[C@@H](N)[C@@]2(S)[C@H](NC(=O)c3ccccc3)CCN[C@@H]12

bond: length (Å)
C1-C2: 1.526
C2-C3: 1.518
C3-O4: 1.415
O4-C5: 1.402
C5-C6: 1.531
C6-N7: 1.472
C6-C8: 1.548
C8-S9: 1.856
C8-C10: 1.536
C10-N11: 1.458
N11-C12: 1.362
C12=O13: 1.222
C12-C14: 1.499
C14:C15: 1.394
C15:C16: 1.388
C16:C17: 1.392
C17:C18: 1.390
C18:C19: 1.390
C10-C20: 1.524
C20-C21: 1.524
C21-N22: 1.464
N22-C23: 1.464
C23-C2: 1.544
C23-C8: 1.566
C19:C14: 1.395

angle: value (degrees)
C1-C2-C3: 108.8
C1-C2-C23: 108.8
C3-C2-C23: 117.0
C2-C3-O4: 111.5
C3-O4-C5: 114.4
O4-C5-C6: 116.1
C5-C6-N7: 104.7
C5-C6-C8: 115.0
N7-C6-C8: 111.7
C6-C8-S9: 106.6
C6-C8-C10: 113.9
C6-C8-C23: 111.9
S9-C8-C10: 111.8
S9-C8-C23: 102.1